Bond dissociation enthalpies (calculated, gas phase, 298.15 K, some bonds left out, from a machine-learned potential, ±0.5 kcal/mol)

CC(C)C1CC(Cl)CO1:

bond	radicals formed	bond dissociation enthalpy (kcal/mol)
C-H	[CH2]C(C)C1CC(Cl)CO1 + hydrogen atom ([H])	102.0
C-H	C[C](C)C1CC(Cl)CO1 + hydrogen atom ([H])	97.7
C-H	CC(C)C1[CH]C(Cl)CO1 + hydrogen atom ([H])	97.7
C-H	CC(C)C1C[C](Cl)CO1 + hydrogen atom ([H])	96.4
C-H	CC(C)[C]1CC(Cl)CO1 + hydrogen atom ([H])	94.0
C-H	CC(C)C1CC(Cl)[CH]O1 + hydrogen atom ([H])	90.1
C-C	methyl radical ([CH3]) + C[CH]C1CC(Cl)CO1	89.5
C-C	isopropyl radical (C[CH]C) + ClC1C[CH]OC1	85.1
C-Cl	CC(C)C1C[CH]CO1 + chlorine atom ([Cl])	83.0

c1nsc2c1CC2:

bond	radicals formed	bond dissociation enthalpy (kcal/mol)
C-H	[c]1nsc2c1CC2 + hydrogen atom ([H])	110.6
C-H	[CH]1Cc2sncc21 + hydrogen atom ([H])	95.9
C-H	[CH]1Cc2cnsc21 + hydrogen atom ([H])	92.7

O=[N+]([O-])c1ccc(CC(Cl)C2CCC2)cc1:

bond	radicals formed	bond dissociation enthalpy (kcal/mol)
C-H	O=[N+]([O-])c1[c]cc(CC(Cl)C2CCC2)cc1 + hydrogen atom ([H])	115.5
C-H	O=[N+]([O-])c1c[c]c(CC(Cl)C2CCC2)cc1 + hydrogen atom ([H])	113.1
C-C	O=[N+]([O-])c1cc[c]cc1 + [CH2]C(Cl)C1CCC1	103.8
C-H	O=[N+]([O-])c1ccc(CC(Cl)C2[CH]CC2)cc1 + hydrogen atom ([H])	100.6
C-H	O=[N+]([O-])c1ccc(CC(Cl)C2C[CH]C2)cc1 + hydrogen atom ([H])	100.2
C-H	O=[N+]([O-])c1ccc(CC(Cl)[C]2CCC2)cc1 + hydrogen atom ([H])	97.4
C-H	O=[N+]([O-])c1ccc(C[C](Cl)C2CCC2)cc1 + hydrogen atom ([H])	95.6
C-C	O=[N+]([O-])c1ccc(C[CH]Cl)cc1 + [CH]1CCC1	91.0
C-H	O=[N+]([O-])c1ccc([CH]C(Cl)C2CCC2)cc1 + hydrogen atom ([H])	89.7
C-Cl	O=[N+]([O-])c1ccc(C[CH]C2CCC2)cc1 + chlorine atom ([Cl])	85.2
C-C	[CH2]c1ccc([N+](=O)[O-])cc1 + Cl[CH]C1CCC1	75.2
C-N	O=[N+][O-] + ClC(Cc1cc[c]cc1)C1CCC1	74.3

Cc1ccc(-c2ccccc2)nn1:

bond	radicals formed	bond dissociation enthalpy (kcal/mol)
C-C	Cc1cc[c]nn1 + phenyl radical ([c]1ccccc1)	115.4
C-H	Cc1ccc(-c2cc[c]cc2)nn1 + hydrogen atom ([H])	112.9
C-H	Cc1ccc(-c2c[c]ccc2)nn1 + hydrogen atom ([H])	112.7
C-H	Cc1ccc(-c2[c]cccc2)nn1 + hydrogen atom ([H])	111.4
C-H	Cc1[c]cc(-c2ccccc2)nn1 + hydrogen atom ([H])	110.5
C-H	Cc1c[c]c(-c2ccccc2)nn1 + hydrogen atom ([H])	109.6
C-C	methyl radical ([CH3]) + [c]1ccc(-c2ccccc2)nn1	102.1
C-H	[CH2]c1ccc(-c2ccccc2)nn1 + hydrogen atom ([H])	90.9

CN(C)[SiH2]COC(F)(F)F:

bond	radicals formed	bond dissociation enthalpy (kcal/mol)
C-F	CN(C)[SiH2]CO[C](F)F + fluorine atom ([F])	128.5
C-O	CN(C)[SiH2]C[O] + F[C](F)F	95.5
N-Si	C[N]C + FC(F)(F)OC[SiH2]	95.4
C-H	CN(C)[SiH2][CH]OC(F)(F)F + hydrogen atom ([H])	94.5
C-O	[CH2][SiH2]N(C)C + [O]C(F)(F)F	93.2
C-H	[CH2]N(C)[SiH2]COC(F)(F)F + hydrogen atom ([H])	91.9
Si-H	CN(C)[SiH]COC(F)(F)F + hydrogen atom ([H])	91.2
C-N	methyl radical ([CH3]) + C[N][SiH2]COC(F)(F)F	86.5
C-Si	CN(C)[SiH2] + [CH2]OC(F)(F)F	83.3

CC(C)(C)C1CCC([N+](=O)[O-])CC1:

bond	radicals formed	bond dissociation enthalpy (kcal/mol)
C-H	[CH2]C(C)(C)C1CCC([N+](=O)[O-])CC1 + hydrogen atom ([H])	101.6
C-H	CC(C)(C)C1C[CH]C([N+](=O)[O-])CC1 + hydrogen atom ([H])	99.3
C-H	CC(C)(C)C1[CH]CC([N+](=O)[O-])CC1 + hydrogen atom ([H])	98.5
C-H	CC(C)(C)[C]1CCC([N+](=O)[O-])CC1 + hydrogen atom ([H])	97.7
C-H	CC(C)(C)C1CC[C]([N+](=O)[O-])CC1 + hydrogen atom ([H])	94.3
C-C	methyl radical ([CH3]) + C[C](C)C1CCC([N+](=O)[O-])CC1	85.7
C-C	tert-butyl radical (C[C](C)C) + O=[N+]([O-])C1CC[CH]CC1	83.7
C-N	CC(C)(C)C1CC[CH]CC1 + O=[N+][O-]	63.5

NC(=O)CNC(=O)CCO:

bond	radicals formed	bond dissociation enthalpy (kcal/mol)
N-H	[NH]C(=O)CNC(=O)CCO + hydrogen atom ([H])	113.7
N-H	NC(=O)C[N]C(=O)CCO + hydrogen atom ([H])	110.6
O-H	NC(=O)CNC(=O)CC[O] + hydrogen atom ([H])	109.1
C-N	amino radical ([NH2]) + O=[C]CNC(=O)CCO	102.2
C-N	[NH]CC(N)=O + O=[C]CCO	98.6
C-O	[CH2]CC(=O)NCC(N)=O + hydroxyl radical ([OH])	97.5
C-H	NC(=O)CNC(=O)[CH]CO + hydrogen atom ([H])	97.3
C-N	[CH2]C(N)=O + [NH]C(=O)CCO	96.1
C-H	NC(=O)CNC(=O)C[CH]O + hydrogen atom ([H])	94.8
C-C	NC(=O)CN[C]=O + [CH2]CO	92.8
C-C	[CH2]C(=O)NCC(N)=O + [CH2]O	86.6
C-H	NC(=O)[CH]NC(=O)CCO + hydrogen atom ([H])	86.0
C-C	N[C]=O + [CH2]NC(=O)CCO	83.4

CC(Cc1ccc(C(F)(F)F)cc1)N=O:

bond	radicals formed	bond dissociation enthalpy (kcal/mol)
C-F	CC(Cc1ccc([C](F)F)cc1)N=O + fluorine atom ([F])	119.2
C-H	CC(Cc1c[c]c(C(F)(F)F)cc1)N=O + hydrogen atom ([H])	114.1
C-H	CC(Cc1[c]cc(C(F)(F)F)cc1)N=O + hydrogen atom ([H])	113.1
C-C	CC(Cc1cc[c]cc1)N=O + F[C](F)F	110.7
C-H	[CH2]C(Cc1ccc(C(F)(F)F)cc1)N=O + hydrogen atom ([H])	100.4
C-H	C[C](Cc1ccc(C(F)(F)F)cc1)N=O + hydrogen atom ([H])	67.6
C-C	methyl radical ([CH3]) + O=N[CH]Cc1ccc(C(F)(F)F)cc1	60.7
C-C	C[CH]N=O + [CH2]c1ccc(C(F)(F)F)cc1	47.0
C-N	C[CH]Cc1ccc(C(F)(F)F)cc1 + [N]=O	40.1